# Bond strengths of OCCC1C=CC=C1 (calculated, gas phase, 298.15 K, machine-learned potential, ±1.9 kJ/mol)

{"bond": "C-H", "radicals_formed": "OCCC1[C]=CC=C1 + [H]", "bond_dissociation_enthalpy_kj_per_mol": 485}
{"bond": "C-H", "radicals_formed": "OCCC1C=[C]C=C1 + [H]", "bond_dissociation_enthalpy_kj_per_mol": 483}
{"bond": "O-H", "radicals_formed": "[O]CCC1C=CC=C1 + [H]", "bond_dissociation_enthalpy_kj_per_mol": 441}
{"bond": "C-H", "radicals_formed": "OC[CH]C1C=CC=C1 + [H]", "bond_dissociation_enthalpy_kj_per_mol": 419}
{"bond": "C-H", "radicals_formed": "O[CH]CC1C=CC=C1 + [H]", "bond_dissociation_enthalpy_kj_per_mol": 397}
{"bond": "C-O", "radicals_formed": "[OH] + [CH2]CC1C=CC=C1", "bond_dissociation_enthalpy_kj_per_mol": 396}
{"bond": "C-C", "radicals_formed": "[CH2]O + [CH2]C1C=CC=C1", "bond_dissociation_enthalpy_kj_per_mol": 366}
{"bond": "C-H", "radicals_formed": "OCC[C]1C=CC=C1 + [H]", "bond_dissociation_enthalpy_kj_per_mol": 329}
{"bond": "C-C", "radicals_formed": "[CH2]CO + [CH]1C=CC=C1", "bond_dissociation_enthalpy_kj_per_mol": 300}